# Computed acidities (isolated molecules, 298.15 K, ±0.4 kcal/mol)

## OCCC(O)S

| ion formed | atom | deprotonation enthalpy (kcal/mol) |
| --- | --- | --- |
| OCCC(O)[S-] | S | 338.8 |
| [O-]C(S)CCO | O | 346.7 |

## C#CCC(C)(OC)OC

| ion formed | atom | deprotonation enthalpy (kcal/mol) |
| --- | --- | --- |
| [C-]#CCC(C)(OC)OC | C | 377.4 |